Computed positions (Å), displacements from the relaxed shape (Å), forces (eV/Å, ±0.009) and work on the way back, half of force times distance (eV), a distorted molecule. Atoms in the order of the SMILES, hydrogens last

C/C=C\N(C)CCCO

C1: at (0.415, 2.817, 0.957); moved by (-0.008, 0.035, 0.036); force (1.088, -2.731, -4.090); work (0.126)
C2: at (-0.760, 2.019, 1.377); moved by (0.049, -0.029, 0.035); force (-0.061, 2.636, 0.924); work (0.024)
C3: at (-1.174, 0.891, 0.913); moved by (0.000, 0.052, 0.004); force (-2.139, -5.314, -0.550); work (0.139)
N4: at (-0.442, 0.036, -0.010); moved by (0.012, -0.050, 0.049); force (-0.413, 2.506, -1.737); work (0.108)
C5: at (-0.618, 0.662, -1.428); moved by (-0.040, 0.022, -0.021); force (0.665, 0.926, 3.495); work (0.040)
C6: at (-0.820, -1.390, -0.027); moved by (0.008, -0.058, -0.005); force (0.419, 1.160, 2.501); work (0.038)
C7: at (0.198, -2.257, -0.733); moved by (0.006, -0.014, -0.042); force (-1.912, -0.705, 2.686); work (0.057)
C8: at (1.495, -2.096, -0.051); moved by (-0.070, 0.073, -0.011); force (3.473, -4.041, -0.044); work (0.269)
O9: at (2.166, -0.909, -0.232); moved by (-0.022, 0.003, -0.003); force (-1.169, 2.590, -0.089); work (-0.017)
H10: at (0.931, 3.238, 1.738); moved by (0.039, -0.027, -0.040); force (0.961, 1.264, 1.758); work (0.033)
H11: at (1.199, 2.054, 0.428); moved by (0.051, -0.054, -0.041); force (-1.704, 1.795, 1.171); work (0.116)
H12: at (0.171, 3.560, 0.140); moved by (-0.024, -0.007, -0.057); force (0.185, -0.589, 1.096); work (0.031)
H13: at (-1.452, 2.464, 2.072); moved by (0.012, -0.065, 0.015); force (-0.038, 0.351, 0.231); work (0.010)
H14: at (-2.172, 0.381, 1.285); moved by (-0.097, 0.006, -0.016); force (1.953, 1.263, -0.546); work (0.087)
H15: at (0.037, 0.143, -2.001); moved by (-0.090, -0.006, 0.073); force (1.905, -1.347, -2.061); work (0.157)
H16: at (-1.587, 0.536, -1.772); moved by (0.007, 0.023, 0.030); force (-2.035, -0.294, -0.564); work (0.019)
H17: at (-0.362, 1.737, -1.457); moved by (-0.018, 0.036, -0.071); force (-0.048, -0.673, 0.386); work (0.025)
H18: at (-1.778, -1.508, -0.448); moved by (0.042, -0.032, 0.028); force (-1.543, -0.213, -0.524); work (0.036)
H19: at (-0.885, -1.622, 1.111); moved by (0.020, -0.005, 0.082); force (0.136, -0.188, -1.948); work (0.078)
H20: at (-0.246, -3.281, -0.649); moved by (-0.066, -0.014, -0.029); force (0.835, 0.495, 0.034); work (0.032)
H21: at (0.265, -2.059, -1.742); moved by (-0.020, -0.046, 0.012); force (0.192, 0.644, -2.198); work (0.030)
H22: at (2.214, -2.962, -0.528); moved by (-0.014, -0.048, -0.050); force (-1.376, 1.947, 1.176); work (0.066)
H23: at (1.499, -2.328, 1.042); moved by (0.028, 0.069, 0.013); force (-0.620, -0.090, -0.650); work (0.016)
H24: at (1.477, -0.192, 0.005); moved by (-0.036, 0.067, -0.002); force (1.246, -1.390, -0.456); work (0.069)

Sum of the work: 1.589 eV. Energy above the relaxed shape: 1.650 eV